Electron affinities of radicals (calculated, gas phase, 298.15 K, ±0.4 kcal/mol):

radical: anion | electron affinity (kcal/mol)
[C]#CCCC(=O)Cl: [C-]#CCCC(=O)Cl | 75.3
C#CC[CH]C(=O)Cl: C#CC[CH-]C(=O)Cl | 60.7
C=C(C)[CH]C(=O)OC: C=C(C)[CH-]C(=O)OC | 39.2
C=C(C)[CH]C=O: C=C(C)[CH-]C=O | 43.4